Computed bonds broken and formed (isolated molecules, 298.15 K, bond dissociation enthalpies in kJ/mol, ±2 kJ/mol)

CC(=O)C(C)(C)CC(C)(C)C + O (water) → CC(=O)O (acetic acid) + CC(C)CC(C)(C)C
Broken: C-C in CC(=O)C(C)(C)CC(C)(C)C 317.0, O-H in O (water) 496.4
Formed: C-O in CC(=O)O (acetic acid) 457.5, C-H in CC(C)CC(C)(C)C 394.9
ΔH = 813.4 - 852.4 = -39.0 kJ/mol

CSC[N+](=O)[O-] + N (ammonia) → CN (methylamine) + O=[N+]([O-])CS
Broken: C-S in CSC[N+](=O)[O-] 317.9, N-H in N (ammonia) 448.6
Formed: C-N in CN (methylamine) 352.4, S-H in O=[N+]([O-])CS 368.6
ΔH = 766.5 - 721.0 = 45.5 kJ/mol

O=CCNS(=O)(=O)c1cccc([N+](=O)[O-])c1 + N (ammonia) → NC(=O)CNS(=O)(=O)c1cccc([N+](=O)[O-])c1 + [H][H] (hydrogen)
Broken: C-H in O=CCNS(=O)(=O)c1cccc([N+](=O)[O-])c1 379.7, N-H in N (ammonia) 448.6
Formed: C-N in NC(=O)CNS(=O)(=O)c1cccc([N+](=O)[O-])c1 426.8, H-H in [H][H] (hydrogen) 435.4
ΔH = 828.3 - 862.2 = -33.9 kJ/mol

C#Cc1cc(O)cc(C#N)c1 + ClCl (chlorine) → N#Cc1cc(O)cc(Cl)c1 + C#CCl (chloroacetylene)
Broken: C-C in C#Cc1cc(O)cc(C#N)c1 583.2, Cl-Cl in ClCl (chlorine) 242.0
Formed: C-Cl in N#Cc1cc(O)cc(Cl)c1 402.5, C-Cl in C#CCl (chloroacetylene) 458.6
ΔH = 825.2 - 861.1 = -35.9 kJ/mol